Heats of reaction, calculated (gas phase, 298.15 K, machine-learned potential, ±0.6 kcal/mol)

| reaction | type | ΔH (kcal/mol) | ΔG (kcal/mol) |
| --- | --- | --- | --- |
| NNc1ccncc1 + chlorine (ClCl) = NNc1ccncc1Cl + hydrogen chloride (Cl) | chlorination of the aromatic ring | -29.5 | -28.9 |
| NNc1ccncc1 + nitric acid (O[N+](=O)[O-]) = NNc1ccnc([N+](=O)[O-])c1 + water (O) | nitration of the aromatic ring with nitric acid | -29.7 | -28.4 |
| NNc1ccncc1 + chlorine (ClCl) = NNc1ccnc(Cl)c1 + hydrogen chloride (Cl) | chlorination of the aromatic ring | -31.3 | -30.9 |
| NNc1ccncc1 + nitric acid (O[N+](=O)[O-]) = NNc1ccncc1[N+](=O)[O-] + water (O) | nitration of the aromatic ring with nitric acid | -30.9 | -29.8 |
| CC#CCC=N + hydrogen ([H][H]) = CC#CCCN | hydrogenation of the C=N bond | -23.0 | -14.5 |
| CC#CCC=N + methane (C) = C#CCC=N + ethane (CC) | exchange of groups with methane | 7.2 | 7.5 |
| CC#CCC=N + hydrogen ([H][H]) = CC=CCC=N | hydrogenation of the C#C bond to C=C | -38.2 | -28.8 |
| CC#CCC=N + chlorine (ClCl) = N=CCC#CCCl + hydrogen chloride (Cl) | chlorination of a saturated carbon | -23.5 | -22.8 |
| CC#CCC=N + chlorine (ClCl) = CC#CC(Cl)C=N + hydrogen chloride (Cl) | chlorination of a saturated carbon | -25.2 | -25.0 |
| CC#CCC=N + methane (C) = propyne (C#CC) + CCC=N | exchange of groups with methane | 6.3 | 6.2 |
| CN(C)C=CCN + hydrogen ([H][H]) = CN(C)CCCN | hydrogenation of the C=C bond | -24.8 | -15.2 |
| CN(C)C=CCN + hydrogen chloride (Cl) = CN(C)C(Cl)CCN | addition of hydrogen chloride to the C=C bond | -17.0 | -6.1 |
| CN(C)C=CCN + 1,3-butadiene (C=CC=C) = CN(C)C1CC=CCC1CN | Diels-Alder reaction with 1,3-butadiene | -34.9 | -19.1 |
| CN(C)C=CCN + hydrogen chloride (Cl) = CN(C)CC(Cl)CN | addition of hydrogen chloride to the C=C bond | -12.1 | -0.9 |
| CN(C)C=CCN + chlorine (ClCl) = CN(C)C=CC(N)Cl + hydrogen chloride (Cl) | chlorination of a saturated carbon | -36.2 | -35.5 |
| CN(C)C=CCN + methane (C) = CC=CN(C)C + methylamine (CN) | exchange of groups with methane | 4.9 | 3.0 |
| CN(C)C=CCN + chlorine (ClCl) = CN(C=CCN)CCl + hydrogen chloride (Cl) | chlorination of a saturated carbon | -33.7 | -33.2 |
| CN(C)C=CCN + hydrogen bromide (Br) = CN(C)C(Br)CCN | addition of hydrogen bromide to the C=C bond | -19.7 | -9.0 |
| CCC(=N)OCC1CO1 + water (O) = CCC(=N)OCC(O)CO | opening of the epoxide with water | -25.4 | -13.3 |
| CCC(=N)OCC1CO1 + hydrogen ([H][H]) = CCC(N)OCC1CO1 | hydrogenation of the C=N bond | -14.6 | -5.5 |
| CCC(=N)OCC1CO1 + methane (C) = propane (CCC) + N=COCC1CO1 | exchange of groups with methane | 8.2 | 6.5 |
| CCC(=N)OCC1CO1 + chlorine (ClCl) = CCC(=N)OCC1OC1Cl + hydrogen chloride (Cl) | chlorination of a saturated carbon | -30.7 | -30.1 |
| CCC(=N)OCC1CO1 + chlorine (ClCl) = CCC(=N)OCC1(Cl)CO1 + hydrogen chloride (Cl) | chlorination of a saturated carbon | -31.3 | -30.2 |
| C#Cc1ccc(N)[nH]1 + hydrogen ([H][H]) = C=Cc1ccc(N)[nH]1 | hydrogenation of the C#C bond to C=C | -42.0 | -33.0 |
| C#Cc1ccc(N)[nH]1 + chlorine (ClCl) = C#Cc1cc(Cl)c(N)[nH]1 + hydrogen chloride (Cl) | chlorination of the aromatic ring | -28.0 | -27.6 |
| C#Cc1ccc(N)[nH]1 + nitric acid (O[N+](=O)[O-]) = C#Cc1[nH]c(N)cc1[N+](=O)[O-] + water (O) | nitration of the aromatic ring with nitric acid | -28.8 | -27.3 |
| C#Cc1ccc(N)[nH]1 + methane (C) = acetylene (C#C) + Cc1ccc(N)[nH]1 | exchange of groups with methane | 8.9 | 8.3 |
| C#Cc1ccc(N)[nH]1 + chlorine (ClCl) = C#Cc1[nH]c(N)cc1Cl + hydrogen chloride (Cl) | chlorination of the aromatic ring | -27.2 | -26.8 |
| C#Cc1ccc(N)[nH]1 + nitric acid (O[N+](=O)[O-]) = C#Cc1cc([N+](=O)[O-])c(N)[nH]1 + water (O) | nitration of the aromatic ring with nitric acid | -35.2 | -33.1 |
| FCc1ncccc1F + chlorine (ClCl) = FCc1ncc(Cl)cc1F + hydrogen chloride (Cl) | chlorination of the aromatic ring | -27.6 | -27.2 |
| FCc1ncccc1F + chlorine (ClCl) = Fc1cccnc1C(F)Cl + hydrogen chloride (Cl) | chlorination of a saturated carbon | -29.0 | -28.1 |
| FCc1ncccc1F + chlorine (ClCl) = FCc1nccc(Cl)c1F + hydrogen chloride (Cl) | chlorination of the aromatic ring | -26.3 | -25.8 |
| FCc1ncccc1F + methane (C) = fluoromethane (CF) + Cc1ncccc1F | exchange of groups with methane | 1.6 | 0.1 |
| FCc1ncccc1F + nitric acid (O[N+](=O)[O-]) = O=[N+]([O-])c1ccnc(CF)c1F + water (O) | nitration of the aromatic ring with nitric acid | -20.6 | -19.3 |
| FCc1ncccc1F + nitric acid (O[N+](=O)[O-]) = O=[N+]([O-])c1cnc(CF)c(F)c1 + water (O) | nitration of the aromatic ring with nitric acid | -26.3 | -25.0 |
| CC(C)c1ccc(C(N)=O)cc1 + water (O) = CC(C)c1ccc(C(=O)O)cc1 + ammonia (N) | hydrolysis of the C(=O)-N bond | -0.4 | -0.2 |
| CC(C)c1ccc(C(N)=O)cc1 + chlorine (ClCl) = CC(C)c1ccc(C(N)=O)c(Cl)c1 + hydrogen chloride (Cl) | chlorination of the aromatic ring | -27.3 | -26.6 |
| CC(C)c1ccc(C(N)=O)cc1 + nitric acid (O[N+](=O)[O-]) = CC(C)c1ccc(C(N)=O)cc1[N+](=O)[O-] + water (O) | nitration of the aromatic ring with nitric acid | -27.2 | -25.6 |
| CC(C)c1ccc(C(N)=O)cc1 + nitric acid (O[N+](=O)[O-]) = CC(C)c1ccc(C(N)=O)c([N+](=O)[O-])c1 + water (O) | nitration of the aromatic ring with nitric acid | -25.1 | -23.6 |
| CC(C)c1ccc(C(N)=O)cc1 + chlorine (ClCl) = CC(C)(Cl)c1ccc(C(N)=O)cc1 + hydrogen chloride (Cl) | chlorination of a saturated carbon | -30.9 | -29.6 |
| CC(C)c1ccc(C(N)=O)cc1 + methane (C) = propane (CCC) + Cc1ccc(C(N)=O)cc1 | exchange of groups with methane | 3.8 | 1.3 |
| CC(C)c1ccc(C(N)=O)cc1 + chlorine (ClCl) = CC(CCl)c1ccc(C(N)=O)cc1 + hydrogen chloride (Cl) | chlorination of a saturated carbon | -28.6 | -28.0 |
| CC(C)c1ccc(C(N)=O)cc1 + chlorine (ClCl) = CC(C)c1ccc(C(N)=O)cc1Cl + hydrogen chloride (Cl) | chlorination of the aromatic ring | -28.6 | -28.0 |
| O=C1CC(F)CCN1 + chlorine (ClCl) = O=C1CC(F)(Cl)CCN1 + hydrogen chloride (Cl) | chlorination of a saturated carbon | -31.7 | -30.9 |
| O=C1CC(F)CCN1 + chlorine (ClCl) = O=C1NCCC(F)C1Cl + hydrogen chloride (Cl) | chlorination of a saturated carbon | -25.5 | -24.9 |